# Conformers, calculated (isolated molecules, atoms numbered as in the SMILES, hydrogens last, machine-learned potential, ±0.1 kcal/mol)

## OCC[C@@H](O)c1conc1Cl

conformer  shape                                                                                                                       energy above the lowest (kcal/mol)
1          H12-O1-C2-C3 175°; O1-C2-C3-C4 -60°; C2-C3-C4-O5 72°; C3-C4-O5-H18 -44°; C3-C4-C6-C7 -110°; hydrogen bond O5-H···O1 1.94 Å  0.00
2          H12-O1-C2-C3 -175°; O1-C2-C3-C4 60°; C2-C3-C4-O5 -70°; C3-C4-O5-H18 39°; C3-C4-C6-C7 -119°; hydrogen bond O5-H···O1 1.92 Å  0.53
3          H12-O1-C2-C3 47°; O1-C2-C3-C4 -74°; C2-C3-C4-O5 62°; C3-C4-O5-H18 -171°; C3-C4-C6-C7 -98°; hydrogen bond O1-H···O5 2.02 Å   1.80
4          H12-O1-C2-C3 -53°; O1-C2-C3-C4 68°; C2-C3-C4-O5 -60°; C3-C4-O5-H18 -63°; C3-C4-C6-C7 -113°; hydrogen bond O1-H···O5 2.08 Å  2.43
5          H12-O1-C2-C3 176°; O1-C2-C3-C4 -62°; C2-C3-C4-O5 70°; C3-C4-O5-H18 -40°; C3-C4-C6-C7 118°; hydrogen bond O5-H···O1 1.94 Å   2.55

19
OCC[C@@H](O)c1conc1Cl conformer 1, 0.00 kcal/mol
O -1.573 1.466 -1.934
C -0.487 1.976 -1.155
C 0.333 0.806 -0.658
C -0.475 -0.155 0.214
O -1.399 -0.910 -0.547
C 0.408 -1.139 0.903
C 0.530 -2.468 0.680
O 1.443 -3.010 1.507
N 1.961 -2.017 2.326
C 1.338 -0.930 1.955
Cl 1.672 0.552 2.730
H -2.143 2.192 -2.190
H 0.132 2.638 -1.763
H -0.872 2.546 -0.305
H 0.743 0.246 -1.500
H 1.168 1.203 -0.079
H -1.001 0.432 0.979
H -1.817 -0.293 -1.159
H 0.040 -3.135 -0.004

19
OCC[C@@H](O)c1conc1Cl conformer 2, 0.53 kcal/mol
O -0.554 -0.440 -2.261
C -0.259 0.796 -1.604
C -1.154 0.909 -0.389
C -0.978 -0.224 0.626
O -1.470 -1.455 0.134
C 0.448 -0.379 1.069
C 1.256 -1.456 0.933
O 2.471 -1.221 1.460
N 2.495 0.064 1.983
C 1.301 0.537 1.746
Cl 0.900 2.113 2.261
H 0.059 -0.563 -2.986
H 0.792 0.819 -1.305
H -0.445 1.634 -2.279
H -0.947 1.862 0.099
H -2.198 0.914 -0.701
H -1.583 0.016 1.503
H -1.231 -1.494 -0.800
H 1.097 -2.431 0.510

19
OCC[C@@H](O)c1conc1Cl conformer 3, 1.80 kcal/mol
O -0.557 -2.164 2.208
C 0.183 -2.265 1.009
C 0.645 -0.918 0.474
C -0.481 -0.100 -0.139
O -1.438 0.155 0.891
C 0.015 1.183 -0.721
C 0.021 2.429 -0.190
O 0.584 3.308 -1.036
N 0.983 2.641 -2.186
C 0.641 1.398 -1.980
Cl 0.945 0.209 -3.161
H -1.204 -1.464 2.078
H 1.050 -2.882 1.237
H -0.395 -2.785 0.235
H 1.105 -0.341 1.278
H 1.400 -1.076 -0.299
H -0.945 -0.692 -0.936
H -2.221 0.542 0.492
H -0.330 2.825 0.746

19
OCC[C@@H](O)c1conc1Cl conformer 4, 2.43 kcal/mol
O -0.492 1.652 1.998
C -0.923 1.547 0.652
C 0.228 1.418 -0.333
C 1.006 0.106 -0.225
O 1.584 -0.065 1.072
C 0.148 -1.094 -0.445
C -0.214 -2.059 0.432
O -1.007 -2.969 -0.159
N -1.190 -2.618 -1.489
C -0.503 -1.516 -1.635
Cl -0.439 -0.746 -3.154
H 0.097 0.910 2.159
H -1.612 0.705 0.530
H -1.479 2.457 0.440
H -0.159 1.499 -1.352
H 0.924 2.248 -0.184
H 1.798 0.106 -0.981
H 2.216 0.645 1.208
H 0.017 -2.226 1.468

## COC(=O)C1CCC(=O)CC1

conformer  shape                              energy above the lowest (kcal/mol)
1          C1-O2-C3-O4 0°; O2-C3-C5-C6 176°   0.00
2          C1-O2-C3-O4 -1°; O2-C3-C5-C6 164°  0.20
3          C1-O2-C3-O4 0°; O2-C3-C5-C6 61°    0.80

## N#Cc1cccc(C(=O)CC(=O)O)c1

conformer  shape                                                                                                           energy above the lowest (kcal/mol)
1          C6-C7-C8-O9 -173°; C7-C8-C10-C11 63°; C8-C10-C11-O12 -124°; C10-C11-O13-H20 -180°                               0.00
2          C6-C7-C8-O9 4°; C7-C8-C10-C11 69°; C8-C10-C11-O12 10°; C10-C11-O13-H20 -178°                                    0.07
3          C6-C7-C8-O9 0°; C7-C8-C10-C11 180°; C8-C10-C11-O12 -180°; C10-C11-O13-H20 0°; hydrogen bond O13-H···O9 1.72 Å   0.46
4          C6-C7-C8-O9 177°; C7-C8-C10-C11 76°; C8-C10-C11-O12 -12°; C10-C11-O13-H20 -180°                                 0.49
5          C6-C7-C8-O9 180°; C7-C8-C10-C11 180°; C8-C10-C11-O12 180°; C10-C11-O13-H20 1°; hydrogen bond O13-H···O9 1.72 Å  0.52

## NCc1cccc(OCCO)c1

conformer  shape                                                                                            energy above the lowest (kcal/mol)
1          H13-N1-C2-C3 -176°; N1-C2-C3-C4 -142°; C6-C7-O8-C9 -176°; C7-O8-C9-C10 175°; O8-C9-C10-O11 -62°  0.00
2          H13-N1-C2-C3 -176°; N1-C2-C3-C4 -148°; C6-C7-O8-C9 4°; C7-O8-C9-C10 175°; O8-C9-C10-O11 -62°     0.43
3          H13-N1-C2-C3 58°; N1-C2-C3-C4 -86°; C6-C7-O8-C9 2°; C7-O8-C9-C10 177°; O8-C9-C10-O11 -63°        0.44
4          H13-N1-C2-C3 57°; N1-C2-C3-C4 -84°; C6-C7-O8-C9 -2°; C7-O8-C9-C10 -178°; O8-C9-C10-O11 63°       0.44
5          H13-N1-C2-C3 -178°; N1-C2-C3-C4 44°; C6-C7-O8-C9 -5°; C7-O8-C9-C10 -174°; O8-C9-C10-O11 62°      0.53

## CCCOC(=O)CC(C)=O

conformer  shape                                                                                    energy above the lowest (kcal/mol)
1          C1-C2-C3-O4 59°; C2-C3-O4-C5 80°; C3-O4-C5-O6 5°; O4-C5-C7-C8 80°; C5-C7-C8-C9 -178°     0.00
2          C1-C2-C3-O4 -65°; C2-C3-O4-C5 179°; C3-O4-C5-O6 0°; O4-C5-C7-C8 147°; C5-C7-C8-C9 78°    0.40
3          C1-C2-C3-O4 59°; C2-C3-O4-C5 83°; C3-O4-C5-O6 2°; O4-C5-C7-C8 78°; C5-C7-C8-C9 44°       0.41
4          C1-C2-C3-O4 -63°; C2-C3-O4-C5 172°; C3-O4-C5-O6 0°; O4-C5-C7-C8 47°; C5-C7-C8-C9 57°     0.52
5          C1-C2-C3-O4 -180°; C2-C3-O4-C5 -179°; C3-O4-C5-O6 0°; O4-C5-C7-C8 176°; C5-C7-C8-C9 71°  0.52

## CN(/C=C/C#N)CF

conformer  shape                               energy above the lowest (kcal/mol)
1          C1-N2-C3-C4 7°; C1-N2-C7-F8 72°     0.00
2          C1-N2-C3-C4 -152°; C1-N2-C7-F8 78°  1.83

15
CN(/C=C/C#N)CF conformer 1, 0.00 kcal/mol
C -1.134 -0.612 0.965
N -0.637 0.020 -0.241
C 0.713 0.030 -0.472
C 1.639 -0.615 0.265
C 3.007 -0.583 -0.123
N 4.127 -0.567 -0.425
C -1.422 1.033 -0.828
F -1.410 2.203 -0.068
H -2.219 -0.575 0.958
H -0.768 -0.108 1.863
H -0.820 -1.654 0.990
H 1.018 0.595 -1.342
H 1.392 -1.170 1.156
H -2.460 0.717 -0.889
H -1.028 1.286 -1.809

15
CN(/C=C/C#N)CF conformer 2, 1.83 kcal/mol
C -0.159 -0.508 1.892
N 0.259 0.095 0.635
C -0.715 0.359 -0.298
C -0.553 0.404 -1.635
C -1.633 0.814 -2.464
N -2.509 1.145 -3.149
C 1.580 -0.140 0.207
F 1.735 -1.407 -0.360
H 0.612 -0.342 2.640
H -0.334 -1.580 1.794
H -1.076 -0.031 2.229
H -1.688 0.573 0.126
H 0.370 0.128 -2.122
H 2.253 -0.094 1.059
H 1.859 0.585 -0.553